**Bond strengths (calculated, isolated molecules, 298.15 K, ±1.8 kJ/mol)**

C=NC(=O)CCOC:

bond: radicals formed; bond dissociation enthalpy (kJ/mol)
C-H: [CH]=NC(=O)CCOC + [H] (hydrogen atom); 413
C-H: [CH2]OCCC(=O)N=C + [H] (hydrogen atom); 404
C-H: C=NC(=O)C[CH]OC + [H] (hydrogen atom); 399
C-H: C=NC(=O)[CH]COC + [H] (hydrogen atom); 393
C-O: [CH2]CC(=O)N=C + C[O] (methoxy radical); 360
C-O: C=NC(=O)CC[O] + [CH3] (methyl radical); 354
C-C: [CH2]C(=O)N=C + [CH2]OC; 343
C-N: C=[N] + COCC[C]=O; 312
C-C: C=N[C]=O + [CH2]COC; 299

C=NC(=O)CCl:

C-H: [CH]=NC(=O)CCl + [H] (hydrogen atom); 414
C-H: C=NC(=O)[CH]Cl + [H] (hydrogen atom); 378
C-Cl: [CH2]C(=O)N=C + [Cl] (chlorine atom); 317
C-N: C=[N] + O=[C]CCl; 306
C-C: C=N[C]=O + [CH2]Cl; 273

C=NC(=O)CF:

C-F: [CH2]C(=O)N=C + [F] (fluorine atom); 431
C-H: [CH]=NC(=O)CF + [H] (hydrogen atom); 412
C-H: C=NC(=O)[CH]F + [H] (hydrogen atom); 381
C-N: C=[N] + O=[C]CF; 308
C-C: C=N[C]=O + [CH2]F; 284

C=NC(=O)CO:

O-H: C=NC(=O)C[O] + [H] (hydrogen atom); 456
C-H: [CH]=NC(=O)CO + [H] (hydrogen atom); 412
C-O: [CH2]C(=O)N=C + [OH] (hydroxyl radical); 376
C-H: C=NC(=O)[CH]O + [H] (hydrogen atom); 338
C-N: C=[N] + O=[C]CO; 317
C-C: C=N[C]=O + [CH2]O; 285

C=NC(=O)COC:

C-H: [CH]=NC(=O)COC + [H] (hydrogen atom); 411
C-H: [CH2]OCC(=O)N=C + [H] (hydrogen atom); 407
C-O: C=NC(=O)C[O] + [CH3] (methyl radical); 352
C-H: C=NC(=O)[CH]OC + [H] (hydrogen atom); 349
C-O: [CH2]C(=O)N=C + C[O] (methoxy radical); 326
C-N: C=[N] + COC[C]=O; 306
C-C: C=N[C]=O + [CH2]OC; 271

C=NC(=O)COc1ccccc1:

C-H: C=NC(=O)COc1cc[c]cc1 + [H] (hydrogen atom); 476
C-H: C=NC(=O)COc1[c]cccc1 + [H] (hydrogen atom); 472
C-H: C=NC(=O)COc1c[c]ccc1 + [H] (hydrogen atom); 471
C-O: C=NC(=O)C[O] + [c]1ccccc1 (phenyl radical); 429
C-H: [CH]=NC(=O)COc1ccccc1 + [H] (hydrogen atom); 418
C-H: C=NC(=O)[CH]Oc1ccccc1 + [H] (hydrogen atom); 365
C-N: C=[N] + O=[C]COc1ccccc1; 313
C-C: C=N[C]=O + [CH2]Oc1ccccc1; 278
C-O: [CH2]C(=O)N=C + [O]c1ccccc1 (phenoxy radical); 250

C=NC(=O)CS:

C-H: [CH]=NC(=O)CS + [H] (hydrogen atom); 411
S-H: C=NC(=O)C[S] + [H] (hydrogen atom); 365
C-H: C=NC(=O)[CH]S + [H] (hydrogen atom); 342
C-N: C=[N] + O=[C]CS; 308
C-S: [CH2]C(=O)N=C + [SH] (sulfanyl radical); 285
C-C: C=N[C]=O + [CH2]S; 263

C=NC(=O)CS(C)=O:

C-H: [CH2]S(=O)CC(=O)N=C + [H] (hydrogen atom); 428
C-H: [CH]=NC(=O)CS(C)=O + [H] (hydrogen atom); 422
C-H: C=NC(=O)[CH]S(C)=O + [H] (hydrogen atom); 399
C-N: C=[N] + CS(=O)C[C]=O; 318
C-C: C=N[C]=O + [CH2]S(C)=O; 294
C-S: C=NC(=O)C[S]=O + [CH3] (methyl radical); 236
C-S: [CH2]C(=O)N=C + C[S]=O; 204